Proton affinities, calculated (gas phase, 298.15 K, machine-learned potential, ±2 kJ/mol)

N#CC1CCCCN1:

{"ion_formed": "N#CC1CCCC[NH2+]1", "atom": "N", "proton_affinity_kj_per_mol": 890.3}
{"ion_formed": "[NH+]#CC1CCCCN1", "atom": "N", "proton_affinity_kj_per_mol": 797.6}

NC(=O)C1CCCC(C(F)(F)F)N1:

{"ion_formed": "NC(=O)C1CCCC(C(F)(F)F)[NH2+]1", "atom": "N", "proton_affinity_kj_per_mol": 916.9}
{"ion_formed": "NC(=[OH+])C1CCCC(C(F)(F)F)N1", "atom": "O", "proton_affinity_kj_per_mol": 888.8}

NC(=O)C1CCCC(C(N)=O)N1:

{"ion_formed": "NC(=O)C1CCCC(C(N)=O)[NH2+]1", "atom": "N", "proton_affinity_kj_per_mol": 958.0}
{"ion_formed": "NC(=O)C1CCCC(C(N)=[OH+])N1", "atom": "O", "proton_affinity_kj_per_mol": 923.7}

NC(=O)C1CCCC(Cl)N1:

{"ion_formed": "NC(=O)C1CCCC(Cl)[NH2+]1", "atom": "N", "proton_affinity_kj_per_mol": 913.0}
{"ion_formed": "NC(=[OH+])C1CCCC(Cl)N1", "atom": "O", "proton_affinity_kj_per_mol": 880.0}

NC(=O)C1CCCC(S)N1:

{"ion_formed": "NC(=O)C1CCCC(S)[NH2+]1", "atom": "N", "proton_affinity_kj_per_mol": 940.4}
{"ion_formed": "NC(=[OH+])C1CCCC(S)N1", "atom": "O", "proton_affinity_kj_per_mol": 900.4}

NC(=O)C1CCCC([N+](=O)[O-])N1:

{"ion_formed": "NC(=[OH+])C1CCCC([N+](=O)[O-])N1", "atom": "O", "proton_affinity_kj_per_mol": 909.9}
{"ion_formed": "NC(=O)C1CCCC([N+](=O)[O-])[NH2+]1", "atom": "N", "proton_affinity_kj_per_mol": 905.4}

NC(=O)C1CCCC(c2ccccc2)N1:

{"ion_formed": "NC(=O)C1CCCC(c2ccccc2)[NH2+]1", "atom": "N", "proton_affinity_kj_per_mol": 967.7}
{"ion_formed": "NC(=[OH+])C1CCCC(c2ccccc2)N1", "atom": "O", "proton_affinity_kj_per_mol": 899.8}

NC(=O)C1CCCCN1:

{"ion_formed": "NC(=O)C1CCCC[NH2+]1", "atom": "N", "proton_affinity_kj_per_mol": 955.8}
{"ion_formed": "NC(=[OH+])C1CCCCN1", "atom": "O", "proton_affinity_kj_per_mol": 915.7}

NC1CCCC(C=O)N1:

{"ion_formed": "NC1CCCC(C=O)[NH2+]1", "atom": "N", "proton_affinity_kj_per_mol": 955.3}
{"ion_formed": "[NH3+]C1CCCC(C=O)N1", "atom": "N", "proton_affinity_kj_per_mol": 925.3}

NC1CCCC(F)N1:

{"ion_formed": "[NH3+]C1CCCC(F)N1", "atom": "N", "proton_affinity_kj_per_mol": 952.0}
{"ion_formed": "NC1CCCC(F)[NH2+]1", "atom": "N", "proton_affinity_kj_per_mol": 935.3}

NC1CCCC(N)N1:

{"ion_formed": "NC1CCCC(N)[NH2+]1", "atom": "N", "proton_affinity_kj_per_mol": 976.9}
{"ion_formed": "NC1CCCC([NH3+])N1", "atom": "N", "proton_affinity_kj_per_mol": 954.3}

NC1CCCC([N+](=O)[O-])N1:

{"ion_formed": "NC1CCCC([N+](=O)[O-])[NH2+]1", "atom": "N", "proton_affinity_kj_per_mol": 896.9}